**Bond lengths and angles of O=C(O)c1cccc(S(=O)(=O)NCCO)c1, calculated (gas phase, atoms numbered as in the SMILES, hydrogens last)**

bond,length (Å)
O1=C2,1.204
C2-O3,1.346
C2-C4,1.486
C4:C5,1.395
C5:C6,1.387
C6:C7,1.392
C7:C8,1.392
C8-S9,1.764
S9=O10,1.424
S9=O11,1.430
S9-N12,1.632
N12-C13,1.470
C13-C14,1.521
C14-O15,1.410
C8:C16,1.391
C16:C4,1.391

angle,value (degrees)
O1-C2-O3,122.8
O1-C2-C4,124.5
O3-C2-C4,112.7
C2-C4-C5,118.1
C2-C4-C16,121.6
C5-C4-C16,120.3
C4-C5-C6,120.2
C5-C6-C7,120.1
C6-C7-C8,119.1
C7-C8-S9,119.8
C7-C8-C16,121.4
S9-C8-C16,118.7
C8-S9-O10,108.4
C8-S9-O11,106.8